## Proton affinities, computed (isolated molecules, 298.15 K, ±1.9 kJ/mol)

### CC(=O)CCN=C=N

{"ion_formed": "CC(=O)CCN=C=[NH2+]", "atom": "N", "proton_affinity_kj_per_mol": 891.9}
{"ion_formed": "CC(=O)CC[NH+]=C=N", "atom": "N", "proton_affinity_kj_per_mol": 885.9}
{"ion_formed": "CC(=[OH+])CCN=C=N", "atom": "O", "proton_affinity_kj_per_mol": 878.1}

### CC(C)(C)CN=C=N

{"ion_formed": "CC(C)(C)CN=C=[NH2+]", "atom": "N", "proton_affinity_kj_per_mol": 893.4}
{"ion_formed": "CC(C)(C)C[NH+]=C=N", "atom": "N", "proton_affinity_kj_per_mol": 865.5}